# Reaction enthalpies from bond strengths (calculated, isolated molecules, 298.15 K, bond dissociation enthalpies in kJ/mol, machine-learned potential, ±2 kJ/mol)

[N-]=[N+]=NC(=O)CC(O)CC(=O)O + C (methane) → CC(=O)O (acetic acid) + CC(O)CC(=O)N=[N+]=[N-]: ΔH 9.1 kJ/mol
  broken: C-C in [N-]=[N+]=NC(=O)CC(O)CC(=O)O 394.2, C-H in C (methane) 438.0
  formed: C-C in CC(=O)O (acetic acid) 392.3, C-H in CC(O)CC(=O)N=[N+]=[N-] 430.8

[N-]=[N+]=NC(=O)CC(O)CC=O + F (hydrogen fluoride) → [N-]=[N+]=NC(=O)CF + O=CCCO: ΔH 87.9 kJ/mol
  broken: C-C in [N-]=[N+]=NC(=O)CC(O)CC=O 345.4, F-H in F (hydrogen fluoride) 570.3
  formed: C-F in [N-]=[N+]=NC(=O)CF 430.2, C-H in O=CCCO 397.6

[N-]=[N+]=NC(=O)CC(O)Cc1ccccc1 + [H][H] (hydrogen) → [N-]=[N+]=NC(=O)CCCc1ccccc1 + O (water): ΔH -68.6 kJ/mol
  broken: C-O in [N-]=[N+]=NC(=O)CC(O)Cc1ccccc1 409.1, H-H in [H][H] (hydrogen) 435.4
  formed: C-H in [N-]=[N+]=NC(=O)CCCc1ccccc1 416.7, O-H in O (water) 496.4